## Conformers, computed (gas phase, atoms numbered as in the SMILES, hydrogens last, ±0.4 kJ/mol)

### O=C1N[C@@H]([C@@H]2CO2)[C@@H]1c1ccncc1

conformer,shape,ΔE (kJ/mol)
1,N3-C4-C5-C6 -109°; C4-C8-C9-C10 48°,0.00
2,N3-C4-C5-C6 25°; C4-C8-C9-C10 49°,0.44
3,N3-C4-C5-C6 27°; C4-C8-C9-C10 136°,0.92
4,N3-C4-C5-C6 140°; C4-C8-C9-C10 41°,3.38

### O=C1N[C@@H]([C@@H]2CO2)[C@H]1c1ccncc1

conformer,shape,ΔE (kJ/mol)
1,N3-C4-C5-C6 26°; C4-C8-C9-C10 103°,0.00
2,N3-C4-C5-C6 -100°; C4-C8-C9-C10 119°,1.77
3,N3-C4-C5-C6 137°; C4-C8-C9-C10 85°,17.11

### CN(CC(C)(C)C)C(=O)CN

conformer,shape,ΔE (kJ/mol)
1,C1-N2-C3-C4 97°; N2-C3-C4-C5 62°; C1-N2-C8-O9 170°; N2-C8-C10-N11 180°; C8-C10-N11-H28 -58°,0.00
2,C1-N2-C3-C4 -83°; N2-C3-C4-C5 60°; C1-N2-C8-O9 6°; N2-C8-C10-N11 -176°; C8-C10-N11-H28 -46°,2.75
3,C1-N2-C3-C4 83°; N2-C3-C4-C5 60°; C1-N2-C8-O9 -5°; N2-C8-C10-N11 168°; C8-C10-N11-H28 21°; hydrogen bond N11-H···O9 2.10 Å,5.99
4,C1-N2-C3-C4 96°; N2-C3-C4-C5 -60°; C1-N2-C8-O9 171°; N2-C8-C10-N11 -69°; C8-C10-N11-H28 -177°,7.01

### CCC[C@@H](O)C(N)=O

conformer,shape,ΔE (kJ/mol)
1,C1-C2-C3-C4 177°; C2-C3-C4-O5 -65°; C3-C4-O5-H17 120°; C3-C4-C6-N7 62°; C4-C6-N7-H18 178°; hydrogen bond O5-H···O8 1.97 Å,0.00
2,C1-C2-C3-C4 -177°; C2-C3-C4-O5 60°; C3-C4-O5-H17 115°; C3-C4-C6-N7 67°; C4-C6-N7-H18 6°; hydrogen bond O5-H···O8 1.97 Å,0.70
3,C1-C2-C3-C4 178°; C2-C3-C4-O5 -61°; C3-C4-O5-H17 -57°; C3-C4-C6-N7 -123°; C4-C6-N7-H18 -1°,2.56
4,C1-C2-C3-C4 -175°; C2-C3-C4-O5 171°; C3-C4-O5-H17 99°; C3-C4-C6-N7 85°; C4-C6-N7-H18 6°; hydrogen bond O5-H···O8 2.05 Å,5.27
5,C1-C2-C3-C4 -71°; C2-C3-C4-O5 -55°; C3-C4-O5-H17 129°; C3-C4-C6-N7 59°; C4-C6-N7-H18 -178°; hydrogen bond O5-H···O8 1.96 Å,5.50

### C[C@@H](Cl)c1cccs1

conformer,shape,ΔE (kJ/mol)
1,C1-C2-C4-C5 127°,0.00
2,C1-C2-C4-C5 -64°,3.36

### CO/C(CC(=O)O)=N/CC(F)F

conformer,shape,ΔE (kJ/mol)
1,C1-O2-C3-C4 178°; O2-C3-C4-C5 -98°; C3-C4-C5-O6 -13°; C4-C5-O7-H18 179°; C3-N8-C9-C10 105°,0.00
2,C1-O2-C3-C4 -179°; O2-C3-C4-C5 107°; C3-C4-C5-O6 11°; C4-C5-O7-H18 -179°; C3-N8-C9-C10 -134°,0.42
3,C1-O2-C3-C4 -177°; O2-C3-C4-C5 109°; C3-C4-C5-O6 128°; C4-C5-O7-H18 177°; C3-N8-C9-C10 118°,3.54
4,C1-O2-C3-C4 -179°; O2-C3-C4-C5 106°; C3-C4-C5-O6 129°; C4-C5-O7-H18 -180°; C3-N8-C9-C10 -109°,3.65
5,C1-O2-C3-C4 -179°; O2-C3-C4-C5 91°; C3-C4-C5-O6 -123°; C4-C5-O7-H18 179°; C3-N8-C9-C10 -130°,4.59